**Bond dissociation enthalpy by substituent, calculated (isolated molecules, 298.15 K, machine-learned potential, ±0.5 kcal/mol)**

substituent	molecule	product	bond dissociation enthalpy (kcal/mol)
tert-butyl	CC(C)(C)c1cc2ccc(CO)cc2o1	CC(C)(C)c1[c]c2ccc(CO)cc2o1 + [H]	119.8
hydroxymethyl	OCc1ccc2cc(CO)oc2c1	OCc1ccc2[c]c(CO)oc2c1 + [H]	120.3
cyclopropyl	OCc1ccc2cc(C3CC3)oc2c1	OCc1ccc2[c]c(C3CC3)oc2c1 + [H]	120.3
formyl	O=Cc1cc2ccc(CO)cc2o1	O=Cc1[c]c2ccc(CO)cc2o1 + [H]	120.8
hydroxy	OCc1ccc2cc(O)oc2c1	OCc1ccc2[c]c(O)oc2c1 + [H]	121.9

substituent	molecule	product	bond dissociation enthalpy (kcal/mol)
dimethylamino	CN(C)CN(C=O)CC1CCC1	CN(C)[CH]N(C=O)CC1CCC1 + [H]	92.5
H	CN(C=O)CC1CCC1	[CH2]N(C=O)CC1CCC1 + [H]	92.8
oxiranyl	O=CN(CC1CCC1)CC1CO1	O=CN([CH]C1CO1)CC1CCC1 + [H]	93.4
carbamoyl	NC(=O)CN(C=O)CC1CCC1	NC(=O)[CH]N(C=O)CC1CCC1 + [H]	94.3
methoxy	COCN(C=O)CC1CCC1	CO[CH]N(C=O)CC1CCC1 + [H]	95.1

substituent	molecule	product	bond dissociation enthalpy (kcal/mol)
benzyl	NC(=O)NCc1ccccc1	[NH]C(=O)NCc1ccccc1 + [H]	107.6
methoxymethyl	COCNC(N)=O	COCNC([NH])=O + [H]	109.0
fluoro	NC(=O)NF	[NH]C(=O)NF + [H]	109.8
dihydroxyboryl	NC(=O)NB(O)O	[NH]C(=O)NB(O)O + [H]	110.3
bromo	NC(=O)NBr	[NH]C(=O)NBr + [H]	110.9